# Tree of single atoms of Be and O, Be4O8, calculated

Start (Å):
O -0.07 0.13 -0.00
Be -0.08 1.69 0.01
O -0.12 3.49 -0.01
O 0.09 5.27 -0.01
Be 0.00 6.92 -0.10
O -0.04 8.59 0.05
O -3.81 3.74 0.01
Be -1.82 3.18 -0.06
Be 1.91 3.10 0.08
O 3.74 3.67 -0.03
O -2.45 6.87 -0.00
O 2.44 6.98 0.03

Relaxed: Be4O8
Energy released: 21.1 eV, ±2%

Relaxed positions (Å):
O 0.47 0.14 -0.06
Be 0.32 1.60 0.01
O 0.17 3.04 0.07
O -0.84 5.36 0.37
Be -0.29 6.76 -0.08
O -0.43 8.29 0.23
O -2.51 3.22 0.48
Be -1.16 3.82 0.32
Be 1.29 4.10 -0.07
O 2.72 3.83 -0.36
O -0.59 7.93 -1.08
O 0.67 5.54 0.13